Conformers, calculated (isolated molecules, atoms numbered as in the SMILES, hydrogens last, machine-learned potential, ±0.1 kcal/mol)

OCC/C=C\[C@@H](O)Oc1ccccc1

{"conformer": "1", "shape": "H15-O1-C2-C3 81°; O1-C2-C3-C4 -60°; C2-C3-C4-C5 101°; C4-C5-C6-O7 -71°; C5-C6-O7-H23 43°; hydrogen bond O7-H···O1 1.92 Å", "delta_e_kcal_per_mol": 0.00}
{"conformer": "2", "shape": "H15-O1-C2-C3 59°; O1-C2-C3-C4 -69°; C2-C3-C4-C5 89°; C4-C5-C6-O7 131°; C5-C6-O7-H23 54°", "delta_e_kcal_per_mol": 0.80}
{"conformer": "3", "shape": "H15-O1-C2-C3 14°; O1-C2-C3-C4 60°; C2-C3-C4-C5 -108°; C4-C5-C6-O7 -75°; C5-C6-O7-H23 36°", "delta_e_kcal_per_mol": 1.87}
{"conformer": "4", "shape": "H15-O1-C2-C3 171°; O1-C2-C3-C4 -70°; C2-C3-C4-C5 89°; C4-C5-C6-O7 107°; C5-C6-O7-H23 51°", "delta_e_kcal_per_mol": 2.69}
{"conformer": "5", "shape": "H15-O1-C2-C3 79°; O1-C2-C3-C4 -64°; C2-C3-C4-C5 -18°; C4-C5-C6-O7 82°; C5-C6-O7-H23 50°; hydrogen bond O1-H···O7 1.93 Å", "delta_e_kcal_per_mol": 3.07}

OCC/C=C/[C@@H](O)c1ccc(C(F)(F)F)cc1

{"conformer": "1", "shape": "H18-O1-C2-C3 -50°; O1-C2-C3-C4 64°; C2-C3-C4-C5 -101°; C4-C5-C6-O7 123°; C5-C6-O7-H26 -52°", "delta_e_kcal_per_mol": 0.00}
{"conformer": "2", "shape": "H18-O1-C2-C3 49°; O1-C2-C3-C4 -64°; C2-C3-C4-C5 111°; C4-C5-C6-O7 123°; C5-C6-O7-H26 -53°", "delta_e_kcal_per_mol": 0.67}
{"conformer": "3", "shape": "H18-O1-C2-C3 -179°; O1-C2-C3-C4 62°; C2-C3-C4-C5 123°; C4-C5-C6-O7 119°; C5-C6-O7-H26 -51°", "delta_e_kcal_per_mol": 0.78}
{"conformer": "4", "shape": "H18-O1-C2-C3 -178°; O1-C2-C3-C4 -61°; C2-C3-C4-C5 123°; C4-C5-C6-O7 116°; C5-C6-O7-H26 -44°", "delta_e_kcal_per_mol": 1.12}
{"conformer": "5", "shape": "H18-O1-C2-C3 70°; O1-C2-C3-C4 61°; C2-C3-C4-C5 126°; C4-C5-C6-O7 119°; C5-C6-O7-H26 -50°", "delta_e_kcal_per_mol": 1.20}

OCC/C=C\[C@@H](O)c1ccc(C(F)(F)F)cc1

{"conformer": "1", "shape": "H18-O1-C2-C3 -77°; O1-C2-C3-C4 58°; C2-C3-C4-C5 -98°; C4-C5-C6-O7 86°; C5-C6-O7-H26 -60°; hydrogen bond O7-H···O1 1.98 Å", "delta_e_kcal_per_mol": 0.00}
{"conformer": "2", "shape": "H18-O1-C2-C3 62°; O1-C2-C3-C4 -63°; C2-C3-C4-C5 102°; C4-C5-C6-O7 117°; C5-C6-O7-H26 -50°", "delta_e_kcal_per_mol": 1.02}
{"conformer": "3", "shape": "H18-O1-C2-C3 61°; O1-C2-C3-C4 -63°; C2-C3-C4-C5 101°; C4-C5-C6-O7 119°; C5-C6-O7-H26 174°", "delta_e_kcal_per_mol": 1.30}
{"conformer": "4", "shape": "H18-O1-C2-C3 -69°; O1-C2-C3-C4 -70°; C2-C3-C4-C5 86°; C4-C5-C6-O7 -88°; C5-C6-O7-H26 52°; hydrogen bond O7-H···O1 1.95 Å", "delta_e_kcal_per_mol": 1.58}
{"conformer": "5", "shape": "H18-O1-C2-C3 -66°; O1-C2-C3-C4 179°; C2-C3-C4-C5 107°; C4-C5-C6-O7 116°; C5-C6-O7-H26 -48°", "delta_e_kcal_per_mol": 3.49}

C#C[C@@H](/C=C/Br)OC=C

{"conformer": "1", "shape": "C2-C3-C4-C5 -1°; C2-C3-O7-C8 74°; C3-O7-C8-C9 -4°", "delta_e_kcal_per_mol": 0.00}
{"conformer": "2", "shape": "C2-C3-C4-C5 124°; C2-C3-O7-C8 74°; C3-O7-C8-C9 -4°", "delta_e_kcal_per_mol": 0.32}
{"conformer": "3", "shape": "C2-C3-C4-C5 -2°; C2-C3-O7-C8 -62°; C3-O7-C8-C9 -173°", "delta_e_kcal_per_mol": 1.13}
{"conformer": "4", "shape": "C2-C3-C4-C5 -4°; C2-C3-O7-C8 156°; C3-O7-C8-C9 1°", "delta_e_kcal_per_mol": 1.27}
{"conformer": "5", "shape": "C2-C3-C4-C5 116°; C2-C3-O7-C8 156°; C3-O7-C8-C9 8°", "delta_e_kcal_per_mol": 1.37}